**Electron affinities of radicals (calculated, isolated molecules, 298.15 K, ±0.02 eV)**

| radical | anion | electron affinity (eV) |
| --- | --- | --- |
| [NH]c1nnn(CCO)n1 | [NH-]c1nnn(CCO)n1 | 2.375 |
| CC(=O)[CH]NS(=O)(=O)c1cccc(C(C)C)c1 | CC(=O)[CH-]NS(=O)(=O)c1cccc(C(C)C)c1 | 2.394 |
| Nc1nnn(CC[O])n1 | Nc1nnn(CC[O-])n1 | 2.445 |
| [CH2]C(=O)CNS(=O)(=O)c1cccc(C(C)C)c1 | [CH2-]C(=O)CNS(=O)(=O)c1cccc(C(C)C)c1 | 2.651 |
| CSC[N]C(=O)NC[N+](=O)[O-] | CSC[N-]C(=O)NC[N+](=O)[O-] | 3.217 |
| CC(=O)C[N]S(=O)(=O)c1cccc(C(C)C)c1 | CC(=O)C[N-]S(=O)(=O)c1cccc(C(C)C)c1 | 3.473 |
| CSCNC(=O)[N]C[N+](=O)[O-] | CSCNC(=O)[N-]C[N+](=O)[O-] | 3.601 |